**Enthalpies of isomers (calculated, isolated molecules, 298.15 K)**

**C15H16O2 (±0.3 kcal/mol)**

isomer: relative enthalpy (kcal/mol)
O=C(O)C[C@H]1C=C[C@H](Cc2ccccc2)C=C1: 1.8
O=C(O)C[C@H]1C=C[C@@H](Cc2ccccc2)C=C1: 0.0

**C16H21ClOS (±0.8 kcal/mol)**

Cl[C@@H]1C[C@H]2SCCCC[C@@H]2C[C@@H]1Oc1ccccc1: 3.7
C[C@@]12CC[C@@H](Oc3ccccc3)C[C@H]1CS[C@H](Cl)C2: 0.0

**C16H23N3 (±0.3 kcal/mol)**

c1ccc(/N=N/[C@@H]2CC[C@@H]3CCNC[C@@H]3CC2)cc1: 3.0
c1ccc(/N=N/[C@@H]2CC[C@H]3CCNC[C@H]3CC2)cc1: 1.5
c1ccc(/N=N/[C@@H]2CC[C@@H]3CCNC[C@H]3CC2)cc1: 0.5
c1ccc(/N=N/[C@@H]2CC[C@H]3CCNC[C@@H]3CC2)cc1: 0.0

**C9H19BClNO2 (±0.2 kcal/mol)**

CN(C)[C@@]1(Cl)CCCC[C@H](B(O)O)C1: 2.8
CN(C)[C@@]1(Cl)CCCC[C@@H](B(O)O)C1: 0.0

**C4H7NO5 (±0.5 kcal/mol)**

COCC(=O)CO[N+](=O)[O-]: 123.4
CO[C@@](O)(C=O)C[N+](=O)[O-]: 91.0
COC(=O)COC[N+](=O)[O-]: 84.9
C[C@@H](O)C(=O)OC[N+](=O)[O-]: 72.9
CON(OC(C)=O)C(=O)O: 69.1
N[C@@H](O)C(=O)OCC(=O)O: 0.0

**C12H18N2OS2 (±0.7 kcal/mol)**

c1cc(CCCN2CSC[C@@H]3SCC[C@H]32)on1: 30.9
c1onnc1CS[C@@H]1CC[C@H]2CCCS[C@@H]2C1: 23.4
c1nnc(CC[C@@]23CCCCS[C@@H]2CCS3)o1: 6.7
COC[C@@]1(SC)CC[C@H](Cc2ncccn2)S1: 5.6
O[C@@H](c1nncs1)[C@]12CCCC[C@@H]1SCCC2: 0.3
O[C@@H]1Cc2c[nH]cc2S[C@H]1S[C@@H]1CCCNC1: 0.0